## Computed proton affinities (gas phase, 298.15 K, ±0.5 kcal/mol)

### C=Cc1c[nH]c(NC(C)=O)n1

| ion formed | atom | proton affinity (kcal/mol) |
| --- | --- | --- |
| C=Cc1c[nH]c(NC(C)=O)[nH+]1 | N | 228.2 |
| C=Cc1c[nH]c(NC(C)=[OH+])n1 | O | 215.3 |

### C=Cc1c[nH]c(O)n1

| ion formed | atom | proton affinity (kcal/mol) |
| --- | --- | --- |
| C=Cc1c[nH]c(O)[nH+]1 | N | 222.4 |
| C=Cc1c[nH]c([OH2+])n1 | O | 164.7 |

### C=Cc1c[nH]c(OC(C)=O)n1

| ion formed | atom | proton affinity (kcal/mol) |
| --- | --- | --- |
| C=Cc1c[nH]c(OC(C)=O)[nH+]1 | N | 228.6 |

### C=Cc1c[nH]c(OC)n1

| ion formed | atom | proton affinity (kcal/mol) |
| --- | --- | --- |
| C=Cc1c[nH]c(OC)[nH+]1 | N | 227.0 |
| C=Cc1c[nH]c([OH+]C)n1 | O | 176.3 |

### C=Cc1c[nH]c(S(C)(=O)=O)n1

| ion formed | atom | proton affinity (kcal/mol) |
| --- | --- | --- |
| C=Cc1c[nH]c(S(C)(=O)=O)[nH+]1 | N | 217.8 |
| C=Cc1c[nH]c(S(C)(=O)=[OH+])n1 | O | 194.7 |

### C=Cc1c[nH]cn1

| ion formed | atom | proton affinity (kcal/mol) |
| --- | --- | --- |
| C=Cc1c[nH]c[nH+]1 | N | 227.0 |

### C=Cc1nc(-c2ccccc2)c[nH]1

| ion formed | atom | proton affinity (kcal/mol) |
| --- | --- | --- |
| C=Cc1[nH]cc(-c2ccccc2)[nH+]1 | N | 231.5 |

### C=Cc1nc(C(=O)OC)c[nH]1

| ion formed | atom | proton affinity (kcal/mol) |
| --- | --- | --- |
| C=Cc1[nH]cc(C(=O)OC)[nH+]1 | N | 229.1 |
| C=Cc1nc(C(=[OH+])OC)c[nH]1 | O | 216.4 |
| C=Cc1nc(C(=O)[OH+]C)c[nH]1 | O | 198.1 |